Calculated isomers of C15H28N2O4 (isolated molecules, 298.15 K, machine-learned potential, ±0.013 eV)

isomer: ΔH relative to the lowest isomer listed (eV)
COC(=O)[C@@]12CC[C@@H](C)[C@@]1(C)N[C@H]2O[C@@H](CN(C)C)OC: 1.808
COC(=O)[C@@]12CC[C@@H](C)[C@]1(C)N[C@H]2O[C@H](CN(C)C)OC: 0.011
COC(=O)[C@@]12CC[C@@H](C)[C@]1(C)N[C@@H]2O[C@H](CN(C)C)OC: 0.004
COC(=O)[C@@]12CC[C@@H](C)[C@]1(C)N[C@H]2O[C@@H](CN(C)C)OC: 0.000